Calculated acidities (gas phase, 298.15 K, ±0.6 kcal/mol)

**N#CCCC(O)(O)c1ccc(N)cc1**

ion formed	atom	deprotonation enthalpy (kcal/mol)
N#CCCC([O-])(O)c1ccc(N)cc1	O	347.1
N#CCCC(O)(O)c1ccc([NH-])cc1	N	356.0
N#C[CH-]CC(O)(O)c1ccc(N)cc1	C	360.4

**N#CCCC(O)O**

ion formed	atom	deprotonation enthalpy (kcal/mol)
N#CCCC([O-])O	O	350.9
N#C[CH-]CC(O)O	C	359.9

**N#Cc1ccc(C(O)(O)CC=O)cc1**

ion formed	atom	deprotonation enthalpy (kcal/mol)
N#Cc1ccc(C(O)(O)[CH-]C=O)cc1	C	336.9
N#Cc1ccc(C([O-])(O)CC=O)cc1	O	341.1

**N#Cc1ccc(C(O)(O)CCCl)cc1**

ion formed	atom	deprotonation enthalpy (kcal/mol)
N#Cc1ccc(C([O-])(O)CCCl)cc1	O	340.8

**N#Cc1ccc(C(O)(O)C[SiH3])cc1**

ion formed	atom	deprotonation enthalpy (kcal/mol)
N#Cc1ccc(C([O-])(O)C[SiH3])cc1	O	345.5

**N#Cc1ccc(CC(O)(O)C(F)(F)F)cc1**

ion formed	atom	deprotonation enthalpy (kcal/mol)
N#Cc1ccc(CC([O-])(O)C(F)(F)F)cc1	O	336.3

**N#Cc1ccc(CC(O)(O)O)cc1**

ion formed	atom	deprotonation enthalpy (kcal/mol)
N#Cc1ccc(CC([O-])(O)O)cc1	O	341.2

**N#Cc1ccc(CC(O)O)cc1**

ion formed	atom	deprotonation enthalpy (kcal/mol)
N#Cc1ccc(CC([O-])O)cc1	O	350.6

**NC(=O)CC(O)O**

ion formed	atom	deprotonation enthalpy (kcal/mol)
[NH-]C(=O)CC(O)O	N	347.3
NC(=O)CC([O-])O	O	348.7
NC(=O)[CH-]C(O)O	C	361.3

**NC(O)(O)CC1CO1**

ion formed	atom	deprotonation enthalpy (kcal/mol)
NC([O-])(O)CC1CO1	O	355.8
[NH-]C(O)(O)CC1CO1	N	372.7

**NCC(O)(O)CB(O)O**

ion formed	atom	deprotonation enthalpy (kcal/mol)
NCC(O)(O)CB([O-])O	O	342.7
NCC([O-])(O)CB(O)O	O	348.2